**Isomers of C11H18O2S (calculated, isolated molecules, 298.15 K, ±0.2 kcal/mol)**

isomer                                ΔH relative to the lowest isomer listed (kcal/mol)
COC(=O)[C@@H]1CC[C@@H]2CCS[C@@H]2CC1  1.1
COC(=O)[C@@H]1CC[C@H]2CCS[C@@H]2CC1   0.6
COC(=O)[C@@H]1CC[C@@H]2CCS[C@H]2CC1   0.5
COC(=O)[C@@H]1CC[C@H]2CCS[C@H]2CC1    0.0